## Isomers (computed, isolated molecules, 298.15 K)

### C9H14O4 (±0.6 kcal/mol)

isomer: enthalpy above the lowest of these (kcal/mol)
CC(C)(C)[C@@H]1C[C@@H](C(=O)O)OC1=O: 0.0
CC(C)(C)CC(=O)C(=O)CC(=O)O: 12.5
COC(=O)[C@@H]1CCC[C@H]1C(=O)OC: 13.1
CC(=O)C[C@@H]1C(=O)OC[C@H]1CCO: 17.8
C[C@@H](CC1CC1)OC(=O)CC(=O)O: 21.2
COC[C@@H]1COC(=O)[C@H]1CC(C)=O: 27.6

### C3H7NO3S (±0.4 kcal/mol)

O=C(NCS)OCO: 0.0
CS(=O)(=O)C(=N)CO: 36.2
CS(=O)(=O)/C=N/CO: 41.6
CS(=O)(=O)[C@@H]1C[N@@]1O: 82.1
C[S@@](=O)CC[N+](=O)[O-]: 91.0

### C10H19NO (±0.5 kcal/mol)

CC(C)(C)CC(=O)/C=C/CCN: 0.0
CC(C)C/C=C/C(=O)CN(C)C: 12.7
C=C[C@@H](CN)O/C=C/C(C)(C)C: 23.3
C=C[C@@H](O/C=C\C(C)C)N(C)C: 32.5
C=C[C@@H](O/C=C/N(C)C)C(C)C: 35.9

### C6H13NS (±0.18 kcal/mol)

N[C@@H]1CCCC[C@H]1S: 0.0
N[C@@H]1CCCC[C@@H]1S: 1.3

### C10H12OS (±0.2 kcal/mol)

COc1cccc(/C=C/CS)c1: 0.0
COc1cccc(/C=C\CS)c1: 1.7

### C12H21FN2O6S2 (±0.3 kcal/mol)

COC(=O)[C@@]1(C(=O)OCS)N[C@@H](C(C)(C)C)[C@H](F)[C@@H]1S(N)(=O)=O: 0.0
COC(=O)[C@@]1(C(=O)OCS)N[C@H](C(C)(C)C)[C@@H](F)[C@@H]1S(N)(=O)=O: 0.9
COC(=O)[C@@]1(C(=O)OCS)N[C@H](C(C)(C)C)[C@@H](F)[C@H]1S(N)(=O)=O: 1.0
COC(=O)[C@@]1(C(=O)OCS)N[C@@H](C(C)(C)C)[C@@H](F)[C@@H]1S(N)(=O)=O: 3.5

### C5H10N2O2 (±0.4 kcal/mol)

CNC[C@@H]1CN1C(=O)O: 0.0
C[C@@H]1CCN[C@H]1[N+](=O)[O-]: 39.8
C/C(=N\O)N1CCCO1: 57.9

### C7H6FNO2 (±0.2 kcal/mol)

O=C[C@@H]1C[C@@H](F)c2conc21: 0.0
O=C[C@@H]1C[C@H](F)c2conc21: 0.5